Vibrations, computed (isolated molecules, harmonic):

CS(=O)(=O)[C@H]1CCC=C[C@@H]1c1ccc(N)cc1, C13H17NO2S

Frequencies (harmonic, cm-1): 42, 47, 63, 83, 120, 152, 187, 205, 215, 230, 250, 282, 309, 317, 350, 352, 398, 417, 428, 448, 499, 520, 539, 551, 581, 625, 651, 677, 700, 746, 770, 792, 820, 835, 845, 859, 892, 936, 957, 964, 972, 976, 986, 1000, 1006, 1034, 1058, 1091, 1096, 1102, 1144, 1170, 1182, 1200, 1214, 1219, 1237, 1275, 1288, 1300, 1308, 1345, 1351, 1352, 1362, 1373, 1377, 1382, 1422, 1457, 1462, 1474, 1485, 1506, 1558, 1631, 1657, 1674, 1700, 3018, 3032, 3042, 3051, 3062, 3071, 3126, 3155, 3161, 3163, 3171, 3176, 3179, 3186, 3191, 3568, 3671
Zero-point energy: 742 kJ/mol
Entropy at 298.15 K (vibrations below 60 cm^-1 counted as 60): 527.5 J/(mol K)
Rotational constants (GHz): 0.671, 0.324, 0.251

CN(C)[C@@H]1CC[C@H](C=O)CC1, C9H17NO

Frequencies (harmonic, cm-1): 52, 58, 98, 175, 193, 221, 238, 239, 335, 364, 376, 409, 424, 470, 477, 518, 640, 699, 780, 800, 825, 883, 923, 942, 949, 981, 1021, 1059, 1068, 1071, 1093, 1114, 1124, 1132, 1164, 1188, 1218, 1242, 1261, 1296, 1301, 1315, 1330, 1364, 1368, 1380, 1386, 1391, 1412, 1426, 1441, 1474, 1480, 1488, 1496, 1500, 1502, 1515, 1516, 1534, 1779, 2896, 2900, 2932, 2938, 2976, 3032, 3035, 3040, 3056, 3083, 3088, 3091, 3099, 3102, 3103, 3136, 3139
Zero-point energy: 665 kJ/mol
Entropy at 298.15 K (vibrations below 60 cm^-1 counted as 60): 436.0 J/(mol K)
Rotational constants (GHz): 1.875, 0.693, 0.647

FC(F)[C@H]1CCCCCS1, C7H12F2S

Frequencies (harmonic, cm-1): 72, 85, 160, 182, 208, 227, 281, 312, 348, 384, 466, 490, 547, 678, 683, 722, 792, 832, 846, 911, 946, 972, 1004, 1053, 1069, 1086, 1119, 1125, 1164, 1183, 1211, 1235, 1275, 1284, 1295, 1330, 1350, 1376, 1384, 1395, 1398, 1405, 1420, 1466, 1483, 1492, 1500, 1503, 3019, 3023, 3039, 3041, 3046, 3056, 3070, 3076, 3085, 3100, 3101, 3113
Zero-point energy: 488 kJ/mol
Entropy at 298.15 K (vibrations below 60 cm^-1 counted as 60): 409.8 J/(mol K)
Rotational constants (GHz): 1.888, 0.781, 0.651